Effects of one substituent (calculated, gas phase, 298.15 K, machine-learned potential, ±0.02 eV)

**Bond dissociation enthalpy**

substituent: molecule; product; bond dissociation enthalpy (eV)
hydroxy: O=C(NC(O)Cc1ccccc1)c1ccccc1; O=[C]c1ccccc1 + [NH]C(O)Cc1ccccc1; 4.255
methyl: CC(Cc1ccccc1)NC(=O)c1ccccc1; CC([NH])Cc1ccccc1 + O=[C]c1ccccc1; 4.230
amino: NC(Cc1ccccc1)NC(=O)c1ccccc1; [NH]C(N)Cc1ccccc1 + O=[C]c1ccccc1; 4.236
chloro: O=C(NC(Cl)Cc1ccccc1)c1ccccc1; O=[C]c1ccccc1 + [NH]C(Cl)Cc1ccccc1; 4.222
bromo: O=C(NC(Br)Cc1ccccc1)c1ccccc1; O=[C]c1ccccc1 + [NH]C(Br)Cc1ccccc1; 4.194
mercapto: O=C(NC(S)Cc1ccccc1)c1ccccc1; O=[C]c1ccccc1 + [NH]C(S)Cc1ccccc1; 4.183
fluoro: O=C(NC(F)Cc1ccccc1)c1ccccc1; O=[C]c1ccccc1 + [NH]C(F)Cc1ccccc1; 4.222
H: O=C(NCCc1ccccc1)c1ccccc1; O=[C]c1ccccc1 + [NH]CCc1ccccc1; 4.242

chloro: CCc1cccc(CCl)c1; CCc1[c]ccc(CCl)c1 + [H]; 4.892
hydroxy: CCc1cccc(CO)c1; CCc1[c]ccc(CO)c1 + [H]; 4.888
methoxymethyl: CCc1cccc(CCOC)c1; CCc1[c]ccc(CCOC)c1 + [H]; 4.890
ethyl: CCCc1cccc(CC)c1; CCCc1cc[c]c(CC)c1 + [H]; 4.889
4-cyanophenyl: CCc1cccc(Cc2ccc(C#N)cc2)c1; CCc1[c]ccc(Cc2ccc(C#N)cc2)c1 + [H]; 4.891
methylsulfinyl: CCc1cccc(CS(C)=O)c1; CCc1[c]ccc(CS(C)=O)c1 + [H]; 4.889
H: CCc1cccc(C)c1; CCc1[c]ccc(C)c1 + [H]; 4.890

**Deprotonation enthalpy**

substituent: molecule; product; deprotonation enthalpy (eV)
carboxy: CC(CS(C)(=O)=O)C(=O)O; C[C-](CS(C)(=O)=O)C(=O)O; 15.082
cyano: CC(C#N)CS(C)(=O)=O; C[C-](C#N)CS(C)(=O)=O; 15.342
acetyl: CC(=O)C(C)CS(C)(=O)=O; CC(=O)[C-](C)CS(C)(=O)=O; 15.109
formyl: CC(C=O)CS(C)(=O)=O; C[C-](C=O)CS(C)(=O)=O; 14.846
carbamoyl: CC(CS(C)(=O)=O)C(N)=O; C[C-](CS(C)(=O)=O)C(N)=O; 15.406
methylsulfonyl: CC(CS(C)(=O)=O)S(C)(=O)=O; C[C-](CS(C)(=O)=O)S(C)(=O)=O; 15.184
nitro: CC(CS(C)(=O)=O)[N+](=O)[O-]; C[C-](CS(C)(=O)=O)[N+](=O)[O-]; 14.579
methoxycarbonyl: COC(=O)C(C)CS(C)(=O)=O; COC(=O)[C-](C)CS(C)(=O)=O; 15.236